Calculated isomers (gas phase, 298.15 K)

C7H11F2NOS (±0.9 kJ/mol):

| isomer | relative enthalpy (kJ/mol) |
| --- | --- |
| C=C[C@H](N/C=C\[S@@](C)=O)C(F)F | 0 |
| C=C[C@H](N/C=C\[S@](C)=O)C(F)F | 7 |
| C=C[C@H](N/C=C/[S@](C)=O)C(F)F | 14 |
| C=C[C@H](N/C=C/[S@@](C)=O)C(F)F | 17 |

C9H11NO2 (±0.9 kJ/mol):

| isomer | relative enthalpy (kJ/mol) |
| --- | --- |
| CC(=O)N/C(C)=C\c1ccco1 | 0 |
| CC(=O)N/C(C)=C/c1ccco1 | 12 |

C3H5BO5 (±0.8 kJ/mol):

| isomer | relative enthalpy (kJ/mol) |
| --- | --- |
| O=C(O)[C@H]1O[C@@H]1B(O)O | 0 |
| O=C(O)[C@H]1O[C@H]1B(O)O | 2 |

C5H8O2S (±0.8 kJ/mol):

| isomer | relative enthalpy (kJ/mol) |
| --- | --- |
| C=C[C@H](C=O)[S@@](C)=O | 0 |
| C=C[C@H](C=O)[S@](C)=O | 3 |

C6H10BrN (±1.5 kJ/mol):

| isomer | relative enthalpy (kJ/mol) |
| --- | --- |
| BrC/C=N/CC1CC1 | 0 |
| CC#C[C@H](Br)CCN | 16 |
| C=CCN(C)/C=C/Br | 18 |

C12H13N5O (±3 kJ/mol):

| isomer | relative enthalpy (kJ/mol) |
| --- | --- |
| NNc1ncccc1NC(=O)Nc1ccccc1 | 0 |
| Cc1ncc(Cc2ncno2)c2c1ccn2CN | 84 |
| CCc1nnc(NCc2ccc3n[nH]cc3c2)o1 | 95 |
| CC[C@H]1CN1/C=N/c1ccc(/C=N/O)c(C#N)n1 | 299 |

C6H11ClO (±0.8 kJ/mol):

| isomer | relative enthalpy (kJ/mol) |
| --- | --- |
| CC/C=C(\O)CCCl | 0 |
| CC/C=C(/O)CCCl | 3 |

C4H9N3O2 (±1.7 kJ/mol):

| isomer | relative enthalpy (kJ/mol) |
| --- | --- |
| CNC(=O)[C@H](N)C(N)=O | 0 |
| NCC(=O)NCC(N)=O | 17 |
| N=C(CN)OCC(N)=O | 97 |
| NCNC(=O)[C@H](N)C=O | 100 |
| NC(N)C(=O)NCC=O | 102 |
| N[C@H]1CCN([N+](=O)[O-])C1 | 432 |
| O=[N+]([O-])N1CCNCC1 | 450 |
| NN1CC[C@H]([N+](=O)[O-])C1 | 477 |